Electron affinities of radicals (calculated, isolated molecules, 298.15 K, machine-learned potential, ±2 kJ/mol):

radical: anion, electron affinity (kJ/mol)
- C[C](C=O)N(C)C: C[C-](C=O)N(C)C, 112
- COC1C[C](C(N)=O)C1: COC1C[C-](C(N)=O)C1, 135
- COC1CC(C([NH])=O)C1: COC1CC(C([NH-])=O)C1, 285
- O=C(O)[CH]C(=O)[N+](=O)[O-]: O=C(O)[CH-]C(=O)[N+](=O)[O-], 413
- [O]C(=O)CC(=O)[N+](=O)[O-]: O=C([O-])CC(=O)[N+](=O)[O-], 430